## Electron affinities of radicals, computed (gas phase, 298.15 K, from a machine-learned potential, ±0.5 kcal/mol)

radical: anion, electron affinity (kcal/mol)
- [C]#CCNc1cccc(SC)c1: [C-]#CCNc1cccc(SC)c1, 77.2
- C#CC[N]c1cccc(SC)c1: C#CC[N-]c1cccc(SC)c1, 46.3
- [C]#CCNc1ccccc1: [C-]#CCNc1ccccc1, 75.4
- C#CC[N]c1ccccc1: C#CC[N-]c1ccccc1, 43.2
- [C]#Cc1cccc(NC)c1: [C-]#Cc1cccc(NC)c1, 70.7
- C#Cc1cccc([N]C)c1: C#Cc1cccc([N-]C)c1, 42.3